## Computed proton affinities (isolated molecules, 298.15 K, from a machine-learned potential, ±2 kJ/mol)

### C=C(C)C(=O)CC(=O)S(C)=O

{"ion_formed": "C=C(C)C(=O)CC(=O)S(C)=[OH+]", "atom": "O", "proton_affinity_kj_per_mol": 904.7}

### C=CCNC(=O)OCC(F)(F)F

{"ion_formed": "C=CCNC(=[OH+])OCC(F)(F)F", "atom": "O", "proton_affinity_kj_per_mol": 852.0}

### O=S(=O)(CS)NCCO

{"ion_formed": "O=S(=[OH+])(CS)NCCO", "atom": "O", "proton_affinity_kj_per_mol": 855.2}
{"ion_formed": "O=S(=O)(C[SH2+])NCCO", "atom": "S", "proton_affinity_kj_per_mol": 780.9}

### CSCC(=O)Nc1cccc(C=O)c1

{"ion_formed": "CSCC(=[OH+])Nc1cccc(C=O)c1", "atom": "O", "proton_affinity_kj_per_mol": 881.5}
{"ion_formed": "CSCC(=O)Nc1cccc(C=[OH+])c1", "atom": "O", "proton_affinity_kj_per_mol": 851.9}

### CC(=O)OC1CC1 (acetoxycyclopropane)

{"ion_formed": "CC(=[OH+])OC1CC1", "atom": "O", "proton_affinity_kj_per_mol": 831.3}
{"ion_formed": "CC(=O)[OH+]C1CC1", "atom": "O", "proton_affinity_kj_per_mol": 755.4}

### CC(CCCO)OC(=O)Cc1cccs1

{"ion_formed": "CC(CCCO)OC(=[OH+])Cc1cccs1", "atom": "O", "proton_affinity_kj_per_mol": 897.2}
{"ion_formed": "CC(CCCO)[OH+]C(=O)Cc1cccs1", "atom": "O", "proton_affinity_kj_per_mol": 854.6}

### O=C(O)c1cccnn1

{"ion_formed": "O=C(O)c1cccn[nH+]1", "atom": "N", "proton_affinity_kj_per_mol": 893.2}
{"ion_formed": "O=C(O)c1ccc[nH+]n1", "atom": "N", "proton_affinity_kj_per_mol": 881.3}
{"ion_formed": "OC(=[OH+])c1cccnn1", "atom": "O", "proton_affinity_kj_per_mol": 815.5}

### CN(C)c1cccc(C=CC[N+](=O)[O-])c1

{"ion_formed": "C[NH+](C)c1cccc(C=CC[N+](=O)[O-])c1", "atom": "N", "proton_affinity_kj_per_mol": 943.5}

### CC(C)(C)c1cc(CN)[nH]n1

{"ion_formed": "CC(C)(C)c1cc(CN)[nH][nH+]1", "atom": "N", "proton_affinity_kj_per_mol": 962.4}
{"ion_formed": "CC(C)(C)c1cc(C[NH3+])[nH]n1", "atom": "N", "proton_affinity_kj_per_mol": 893.4}

### COC(=O)CC=Cc1cccc([N+](=O)[O-])c1

{"ion_formed": "COC(=[OH+])CC=Cc1cccc([N+](=O)[O-])c1", "atom": "O", "proton_affinity_kj_per_mol": 848.8}
{"ion_formed": "C[OH+]C(=O)CC=Cc1cccc([N+](=O)[O-])c1", "atom": "O", "proton_affinity_kj_per_mol": 796.0}

### CCCOC(=O)C(O)OC(C)=O

{"ion_formed": "CCCOC(=[OH+])C(O)OC(C)=O", "atom": "O", "proton_affinity_kj_per_mol": 856.8}
{"ion_formed": "CCCOC(=O)C(O)OC(C)=[OH+]", "atom": "O", "proton_affinity_kj_per_mol": 848.5}